# Isomers, calculated (gas phase, 298.15 K)

## C8H14N3P (±2 kJ/mol)

isomer                      relative enthalpy (kJ/mol)
CC(C)c1nncnc1P(C)C          84.3
CN(C)c1cncnc1P(C)C          49.3
CP(C)[C@@H]1CCc2[nH]nnc2C1  46.8
CN(CP(C)C)c1ccncn1          5.7
CN(C)c1ccnc(P(C)C)n1        0.0

## C7H7BO3 (±2 kJ/mol)

isomer                   relative enthalpy (kJ/mol)
C#C/C(=C\C=C)C(=O)B(O)O  285.1
OB(O)CC#Cc1ccco1         208.3
OB(O)C#CCc1ccco1         205.1
OB(O)C=C=Cc1ccco1        198.4
CC#Cc1ccc(B(O)O)o1       187.6
O=Cc1ccc(B(O)O)cc1       11.8
O=Cc1cccc(B(O)O)c1       9.0
O=COB(O)c1ccccc1         0.0

## C11H14N4O2S2 (±1.2 kJ/mol)

isomer                                                   relative enthalpy (kJ/mol)
O=C(Nc1nnns1)[C@@H]1C[C@@H]2C[C@@H]3CCS[C@H]3[C@H]2O1    132.9
O=C(Nc1nnns1)[C@@H]1C[C@@H]2C[C@@H]3CCS[C@@H]3[C@H]2O1   48.7
O=C(Nc1nnns1)[C@@H]1C[C@@H]2C[C@@H]3CCS[C@H]3[C@@H]2O1   36.5
O=C(Nc1nnns1)[C@@H]1C[C@@H]2C[C@@H]3CCS[C@@H]3[C@@H]2O1  0.0

## C12H19N3O (±1.1 kJ/mol)

isomer                                   relative enthalpy (kJ/mol)
Cn1cnc(OC[C@@H]2C[C@H]3CCCC[C@@H]32)n1   26.5
Cn1cnc(OC[C@@H]2C[C@@H]3CCCC[C@@H]23)n1  21.2
Cn1cnc(OC[C@@H]2C[C@@H]3CCCC[C@H]23)n1   13.8
Cn1cnc(OC[C@@H]2C[C@H]3CCCC[C@H]32)n1    0.0

## C5H11FN2O (±1.7 kJ/mol)

isomer                relative enthalpy (kJ/mol)
NC[C@@H]1COCN[C@H]1F  113.1
CC[C@@H](N)C(=O)NCF   20.3
CCCNC(=O)NCF          0.0

## C11H15F3N3O3PS (±1.3 kJ/mol)

isomer                                                relative enthalpy (kJ/mol)
CNc1cnc([N+](=O)[O-])cc1[P@@](C)[C@H](C)SCOC(F)(F)F   1.0
CNc1cnc([N+](=O)[O-])cc1[P@@](C)[C@@H](C)SCOC(F)(F)F  0.0

## C20H20N2O2 (±1.4 kJ/mol)

isomer                                                  relative enthalpy (kJ/mol)
CC(=O)[C@@H]1Cc2cccc([C@H](O)c3c[nH]c4ccc(C)cc34)c2N1   0.9
CC(=O)[C@@H]1Cc2cccc([C@@H](O)c3c[nH]c4ccc(C)cc34)c2N1  0.0

## C14H11BN4O2 (±1.3 kJ/mol)

isomer                              relative enthalpy (kJ/mol)
OB(O)c1cc(/C=N\c2ccccc2)c2nnncc2c1  27.2
OB(O)c1cc(/C=N/c2ccccc2)c2nnncc2c1  0.0